Calculated positions (Å), molecules relaxed and distorted. Atoms in the order of the SMILES, hydrogens last

# CCCC(=N)CC#N

0.774 eV higher:
atom  x (Å)   y (Å)   z (Å)
C1    0.157   -0.418  -2.024
C2    -0.203  0.818   -1.158
C3    0.647   0.904   0.053
C4    0.595   -0.408  0.962
N5    1.555   -1.175  1.243
C6    -0.779  -0.783  1.462
C7    -1.600  0.339   1.981
N8    -2.204  1.242   2.409
H9    -0.480  -0.430  -2.960
H10   1.189   -0.310  -2.432
H11   0.029   -1.388  -1.504
H12   -0.116  1.677   -1.665
H13   -1.231  0.644   -0.905
H14   0.358   1.722   0.739
H15   1.646   1.015   -0.149
H16   2.373   -0.829  0.892
H17   -1.301  -1.211  0.688
H18   -0.746  -1.547  2.295

Relaxed:
atom  x (Å)   y (Å)   z (Å)
C1    0.168   -0.401  -2.043
C2    -0.216  0.763   -1.141
C3    0.662   0.853   0.109
C4    0.573   -0.371  0.978
N5    1.537   -1.127  1.323
C6    -0.805  -0.779  1.468
C7    -1.581  0.351   1.979
N8    -2.181  1.260   2.367
H9    -0.460  -0.433  -2.931
H10   1.204   -0.312  -2.367
H11   0.067   -1.358  -1.529
H12   -0.128  1.700   -1.689
H13   -1.265  0.684   -0.847
H14   0.360   1.720   0.700
H15   1.706   0.997   -0.179
H16   2.408   -0.792  0.914
H17   -1.365  -1.225  0.645
H18   -0.686  -1.530  2.244

# CC(C)[C@@H](CO)N=O

Relaxed:
atom  x (Å)   y (Å)   z (Å)
C1    -0.637  -1.467  0.754
C2    -0.570  0.023   0.439
C3    -0.631  0.849   1.720
C4    0.701   0.350   -0.352
C5    0.881   -0.481  -1.620
O6    -0.280  -0.513  -2.425
N7    0.594   1.753   -0.820
O8    1.334   2.525   -0.258
H9    0.253   -1.787  1.300
H10   -1.503  -1.675  1.380
H11   -0.725  -2.066  -0.150
H12   -1.424  0.280   -0.191
H13   0.218   0.617   2.366
H14   -0.616  1.919   1.520
H15   -1.544  0.623   2.269
H16   1.586   0.263   0.286
H17   1.737   -0.093  -2.180
H18   1.103   -1.511  -1.350
H19   -0.477  0.390   -2.687

0.154 eV higher:
atom  x (Å)   y (Å)   z (Å)
C1    -0.637  -1.467  0.754
C2    -0.570  0.023   0.439
C3    -0.631  0.849   1.720
C4    0.701   0.350   -0.352
C5    0.881   -0.481  -1.620
O6    -0.280  -0.513  -2.425
N7    0.594   1.753   -0.820
O8    1.334   2.525   -0.258
H9    0.253   -1.787  1.300
H10   -1.503  -1.675  1.380
H11   -0.725  -2.066  -0.150
H12   -1.424  0.280   -0.191
H13   0.218   0.617   2.366
H14   -0.616  1.919   1.520
H15   -1.544  0.623   2.269
H16   1.674   0.254   0.350
H17   1.737   -0.093  -2.180
H18   1.103   -1.511  -1.350
H19   -0.477  0.390   -2.687